# Effects of one substituent (computed, isolated molecules, 298.15 K, machine-learned potential, ±2 kJ/mol)

## Bond dissociation enthalpy

substituent,molecule,product,bond dissociation enthalpy (kJ/mol)
isopropenyl,C=C(C)c1cncs1,C=C(C)c1cn[c]s1 + [H],464.8
bromo,Brc1cncs1,Brc1cn[c]s1 + [H],464.1
4-cyanophenyl,N#Cc1ccc(-c2cncs2)cc1,N#Cc1ccc(-c2cn[c]s2)cc1 + [H],465.7
carbamoyl,NC(=O)c1cncs1,NC(=O)c1cn[c]s1 + [H],467.4
2-furyl,c1coc(-c2cncs2)c1,[c]1ncc(-c2ccco2)s1 + [H],466.5
4-pyridyl,c1cc(-c2cncs2)ccn1,[c]1ncc(-c2ccncc2)s1 + [H],465.9
trifluoromethoxy,FC(F)(F)Oc1cncs1,FC(F)(F)Oc1cn[c]s1 + [H],464.8
methylthio,CSc1cncs1,CSc1cn[c]s1 + [H],460.7
acetoxy,CC(=O)Oc1cncs1,CC(=O)Oc1cn[c]s1 + [H],462.0
methoxy,COc1cncs1,COc1cn[c]s1 + [H],461.9
cyano,N#Cc1cncs1,N#Cc1cn[c]s1 + [H],468.5
cyclopropyl,c1ncc(C2CC2)s1,[c]1ncc(C2CC2)s1 + [H],463.3

## Condensation of the acid with methylamine with CN

substituent,molecule,product,reaction enthalpy (kJ/mol)
acetyl,C=C(C)NC(C(C)=O)C(=O)O,C=C(C)NC(C(C)=O)C(=O)NC + O,-44.3
allyl,C=CCC(NC(=C)C)C(=O)O,C=CCC(NC(=C)C)C(=O)NC + O,-39.9
chloro,C=C(C)NC(Cl)C(=O)O,C=C(C)NC(Cl)C(=O)NC + O,-41.3
H,C=C(C)NCC(=O)O,C=C(C)NCC(=O)NC + O,-32.6
tert-butyl,C=C(C)NC(C(=O)O)C(C)(C)C,C=C(C)NC(C(=O)NC)C(C)(C)C + O,-35.6
2-oxopropyl,C=C(C)NC(CC(C)=O)C(=O)O,C=C(C)NC(CC(C)=O)C(=O)NC + O,-38.9

## Deprotonation enthalpy

substituent,molecule,product,deprotonation enthalpy (kJ/mol)
trifluoromethyl,CCC(N)CC(F)(F)F,CCC([NH-])CC(F)(F)F,1614.0
methylsulfonyl,CCC(N)CS(C)(=O)=O,CCC([NH-])CS(C)(=O)=O,1567.9
allyl,C=CCCC(N)CC,C=CCCC([NH-])CC,1630.1
4-(trifluoromethyl)phenyl,CCC(N)Cc1ccc(C(F)(F)F)cc1,CCC([NH-])Cc1ccc(C(F)(F)F)cc1,1602.4
dimethylamino,CCC(N)CN(C)C,CCC([NH-])CN(C)C,1648.7
H,CCC(C)N,CCC(C)[NH-],1649.4
hydroxy,CCC(N)CO,CCC([NH-])CO,1595.7